**Computed isomers (isolated molecules, 298.15 K)**

**C3H3F3O (±1.4 kJ/mol)**

isomer	enthalpy above the lowest of these (kJ/mol)
FC(F)[C@H]1O[C@H]1F	134.2
FC(F)(F)[C@H]1CO1	101.1
C=COC(F)(F)F	42.4
O/C=C\C(F)(F)F	27.9
CC(=O)C(F)(F)F	0.3
O=CCC(F)(F)F	0.0

**C6H11NO3S (±2 kJ/mol)**

isomer	enthalpy above the lowest of these (kJ/mol)
CS[C@H]1CCC[C@H]([N+](=O)[O-])O1	148.6
COCCC(=O)O/N=C/SC	81.7
C/N=C(\CC(=O)OC)[S@](C)=O	0.0

**C10H14ClN9O3 (±1.4 kJ/mol)**

isomer	enthalpy above the lowest of these (kJ/mol)
NCc1nncc(NCO/N=C(/c2nc(CN)no2)[C@H](O)Cl)n1	1.1
NCc1nncc(NCO/N=C(\c2nc(CN)no2)[C@H](O)Cl)n1	0.0

**C6H7F3O2 (±0.9 kJ/mol)**

isomer	enthalpy above the lowest of these (kJ/mol)
CC(=O)O/C(C)=C/C(F)(F)F	3.0
CC(=O)O/C(C)=C\C(F)(F)F	0.0